Electron affinities of radicals (computed, gas phase, 298.15 K, ±0.6 kcal/mol)

| radical | anion | electron affinity (kcal/mol) |
| --- | --- | --- |
| CC(=O)NCC1(N)CCC1N([NH])CCO | CC(=O)NCC1(N)CCC1N([NH-])CCO | 27.2 |
| CC(=O)NCN(C)C1(F)CCCC[C](C(N)=O)C1 | CC(=O)NCN(C)C1(F)CCCC[C-](C(N)=O)C1 | 30.6 |
| [CH2]C(=O)NCN(C)c1nc[nH]n1 | [CH2-]C(=O)NCN(C)c1nc[nH]n1 | 37.6 |
| [CH2]C(=O)NCN(C)C1(F)CCCCC(C(N)=O)C1 | [CH2-]C(=O)NCN(C)C1(F)CCCCC(C(N)=O)C1 | 39.6 |
| [CH2]C(=O)NCN(C)c1ccccc1F | [CH2-]C(=O)NCN(C)c1ccccc1F | 41.1 |
| CC(=O)NCC1([NH])CCC1N(N)CCO | CC(=O)NCC1([NH-])CCC1N(N)CCO | 42.2 |
| [CH2]C(=O)NCC1(N)CCC1N(N)CCO | [CH2-]C(=O)NCC1(N)CCC1N(N)CCO | 45.9 |
| [CH2]C(=O)NCN(C)c1ncoc1S(C)(=O)=O | [CH2-]C(=O)NCN(C)c1ncoc1S(C)(=O)=O | 49.2 |
| [CH2]C(=O)NCOB(O)C1CCC1 | [CH2-]C(=O)NCOB(O)C1CCC1 | 54.4 |
| CC(=O)[N]CN(C)c1nc[nH]n1 | CC(=O)[N-]CN(C)c1nc[nH]n1 | 63.1 |
| [CH2]S(=O)(=O)c1ocnc1N(C)CNC(C)=O | [CH2-]S(=O)(=O)c1ocnc1N(C)CNC(C)=O | 64.4 |
| CC(=O)NCN(C)C1=N[N]C=N1 | CC(=O)NCN(C)c1nc[n-]n1 | 66.2 |
| CC(=O)NCN(C)C1(F)CCCCC(C([NH])=O)C1 | CC(=O)NCN(C)C1(F)CCCCC(C([NH-])=O)C1 | 70.9 |
| CC(=O)[N]CN(C)c1ccccc1F | CC(=O)[N-]CN(C)c1ccccc1F | 70.9 |
| CC(=O)[N]CC1(N)CCC1N(N)CCO | CC(=O)[N-]CC1(N)CCC1N(N)CCO | 75.7 |
| CC(=O)[N]CN(C)c1ncoc1S(C)(=O)=O | CC(=O)[N-]CN(C)c1ncoc1S(C)(=O)=O | 76.9 |
| CC(=O)[N]COB(O)C1CCC1 | CC(=O)[N-]COB(O)C1CCC1 | 81.3 |
| CC(=O)NCOB([O])C1CCC1 | CC(=O)NCOB([O-])C1CCC1 | 83.2 |
| CC(=O)[N]CN(C)C1(F)CCCCC(C(N)=O)C1 | CC(=O)[N-]CN(C)C1(F)CCCCC(C(N)=O)C1 | 84.1 |